Bonds broken and formed, computed (gas phase, 298.15 K, bond dissociation enthalpies in kJ/mol, ±2 kJ/mol):

CC#CCC(F)(OC)OC + CCl (chloromethane) -> C (methane) + COC(F)(CC#CCCl)OC: ΔH -1 kJ/mol
  broken: H-C in CC#CCC(F)(OC)OC 381, C-Cl in CCl (chloromethane) 350
  formed: H-C in C (methane) 438, C-Cl in COC(F)(CC#CCCl)OC 294

CCC(CC(C)=O)(OC)OC + BrBr (bromine) -> CC(=O)CBr + CCC(Br)(OC)OC: ΔH -31 kJ/mol
  broken: C-C in CCC(CC(C)=O)(OC)OC 341, Br-Br in BrBr (bromine) 192
  formed: C-Br in CC(=O)CBr 262, C-Br in CCC(Br)(OC)OC 302